Computed electron affinities of radicals (gas phase, 298.15 K, ±0.5 kcal/mol)

{"radical": "[O]Cc1ccc(F)cn1", "anion": "[O-]Cc1ccc(F)cn1", "electron_affinity_kcal_per_mol": 53.2}
{"radical": "[CH2]C(=O)Oc1cccc(CCC(=O)O)c1", "anion": "[CH2-]C(=O)Oc1cccc(CCC(=O)O)c1", "electron_affinity_kcal_per_mol": 60.3}
{"radical": "CC(=O)Oc1cccc(C[CH]C(=O)O)c1", "anion": "CC(=O)Oc1cccc(C[CH-]C(=O)O)c1", "electron_affinity_kcal_per_mol": 46.5}
{"radical": "CC(=O)Oc1cccc(CCC([O])=O)c1", "anion": "CC(=O)Oc1cccc(CCC(=O)[O-])c1", "electron_affinity_kcal_per_mol": 83.4}
{"radical": "O=C([CH]Br)CC1CC1", "anion": "O=C([CH-]Br)CC1CC1", "electron_affinity_kcal_per_mol": 50.6}
{"radical": "O=C([CH]C1CC1)CBr", "anion": "O=C([CH-]C1CC1)CBr", "electron_affinity_kcal_per_mol": 46.3}